Electron affinities of radicals (calculated, isolated molecules, 298.15 K, from a machine-learned potential, ±1.8 kJ/mol):

radical: anion, electron affinity (kJ/mol)
C[N]C1CCCN1: C[N-]C1CCCN1, 87.7
CNC1CCC[N]1: CNC1CCC[N-]1, 89.3